Calculated conformers (gas phase, atoms numbered as in the SMILES, hydrogens last, ±0.1 kcal/mol)

**COC(=O)[C@](O)(CC#N)OC**

| conformer | shape | relative energy (kcal/mol) |
| --- | --- | --- |
| 1 | C1-O2-C3-O4 2°; O2-C3-C5-O6 171°; C3-C5-O6-H15 9°; C3-C5-C7-C8 52°; C3-C5-O10-C11 -62°; hydrogen bond O6-H···O4 2.03 Å | 0.00 |
| 2 | C1-O2-C3-O4 1°; O2-C3-C5-O6 -178°; C3-C5-O6-H15 3°; C3-C5-C7-C8 -68°; C3-C5-O10-C11 -58°; hydrogen bond O6-H···O4 2.00 Å | 1.66 |
| 3 | C1-O2-C3-O4 0°; O2-C3-C5-O6 172°; C3-C5-O6-H15 12°; C3-C5-C7-C8 176°; C3-C5-O10-C11 -64°; hydrogen bond O6-H···O4 2.03 Å | 2.00 |
| 4 | C1-O2-C3-O4 -2°; O2-C3-C5-O6 160°; C3-C5-O6-H15 29°; C3-C5-C7-C8 -75°; C3-C5-O10-C11 -178°; hydrogen bond O6-H···O4 2.10 Å | 2.03 |
| 5 | C1-O2-C3-O4 -2°; O2-C3-C5-O6 161°; C3-C5-O6-H15 30°; C3-C5-C7-C8 166°; C3-C5-O10-C11 -176°; hydrogen bond O6-H···O4 2.14 Å | 2.90 |

**COC(=O)[C@](O)(CC(C)=O)OC**

| conformer | shape | relative energy (kcal/mol) |
| --- | --- | --- |
| 1 | C1-O2-C3-O4 6°; O2-C3-C5-O6 170°; C3-C5-O6-H16 9°; C3-C5-C7-C8 53°; C5-C7-C8-C9 156°; hydrogen bond O6-H···O4 2.02 Å | 0.00 |
| 2 | C1-O2-C3-O4 4°; O2-C3-C5-O6 165°; C3-C5-O6-H16 22°; C3-C5-C7-C8 51°; C5-C7-C8-C9 163°; hydrogen bond O6-H···O4 2.07 Å | 1.66 |
| 3 | C1-O2-C3-O4 -7°; O2-C3-C5-O6 -10°; C3-C5-O6-H16 -7°; C3-C5-C7-C8 59°; C5-C7-C8-C9 167° | 2.14 |
| 4 | C1-O2-C3-O4 -1°; O2-C3-C5-O6 -180°; C3-C5-O6-H16 -161°; C3-C5-C7-C8 -178°; C5-C7-C8-C9 122°; hydrogen bond O6-H···O10 1.92 Å | 2.56 |